Calculated reaction enthalpies from bond strengths (isolated molecules, 298.15 K, bond dissociation enthalpies in kcal/mol, ±0.6 kcal/mol)

NC(=O)c1ccc2cc(C(=O)O)oc2c1 + OO (hydrogen peroxide) -> NC(=O)O + O=C(O)c1cc2ccc(O)cc2o1; broken C-C in NC(=O)c1ccc2cc(C(=O)O)oc2c1 100.6, O-O in OO (hydrogen peroxide) 50.1; formed C-O in NC(=O)O 109.2, C-O in O=C(O)c1cc2ccc(O)cc2o1 111.5; ΔH 150.7 - 220.7 = -70.0 kcal/mol